Isomers (calculated, gas phase, 298.15 K):

C5H9NO2Si (±0.8 kJ/mol)

isomer                   relative enthalpy (kJ/mol)
CC(=O)CC(=O)/N=C/[SiH3]  3
CC(=O)CC(=O)/N=C\[SiH3]  0

C10H11F3N4O3S2 (±1.3 kJ/mol)

isomer                                            relative enthalpy (kJ/mol)
O=CN(Cc1nnc(/C=N/O)o1)[C@@H]1SCSC[C@@H]1C(F)(F)F  10
O=CN(Cc1nnc(/C=N\O)o1)[C@@H]1SCSC[C@@H]1C(F)(F)F  0

C8H16O3S (±0.9 kJ/mol)

isomer                         relative enthalpy (kJ/mol)
CCCC(=O)O[C@@H](C)C[S@@](C)=O  0
CCCC(=O)O[C@@H](C)C[S@](C)=O   0

C10H15FN4O4S (±1.3 kJ/mol)

isomer                                 relative enthalpy (kJ/mol)
CCOc1nncnc1COCO[C@@]1(F)OC[C@@H](N)S1  3
CCOc1nncnc1COCO[C@@]1(F)OC[C@H](N)S1   0

C13H25N2O3P (±1.2 kJ/mol)

isomer                                        relative enthalpy (kJ/mol)
CCC[P@@](c1noc(C)n1)[C@H](C)[C@@](C)(O)COCC   8
CCC[P@@](c1noc(C)n1)[C@@H](C)[C@@](C)(O)COCC  6
CCC[P@@](c1noc(C)n1)[C@H](C)[C@](C)(O)COCC    4
CCC[P@@](c1noc(C)n1)[C@@H](C)[C@](C)(O)COCC   0

C11H10BrN3O2 (±1.1 kJ/mol)

isomer                                       relative enthalpy (kJ/mol)
N#C[C@@H]1[C@H](Br)CC[C@@H]1C(=O)Oc1ncccn1   12
N#C[C@H]1[C@@H](C(=O)Oc2ncccn2)CC[C@@H]1Br   4
N#C[C@@H]1[C@@H](Br)CC[C@H]1C(=O)Oc1ncccn1   0
N#C[C@@H]1[C@@H](C(=O)Oc2ncccn2)CC[C@@H]1Br  0

C15H15N (±3 kJ/mol)

isomer                       relative enthalpy (kJ/mol)
c1ccc(-c2cccnc2C2CCC2)cc1    83
C=CCNc1cccc(-c2ccccc2)c1     71
C=Cc1cccc(NCc2ccccc2)c1      69
C=CCc1cccnc1Cc1ccccc1        67
CC(C)(C)c1cccc2ccc(C#N)cc12  0

C7H6ClN5 (±2 kJ/mol)

isomer                relative enthalpy (kJ/mol)
NNc1cnc2ccnnc2c1Cl    7
NCc1c(Cl)cnc2cnnnc12  0